## Reaction energies (computed, isolated molecules, 298.15 K, machine-learned potential, ±3 kJ/mol)

| reaction | ΔH (kJ/mol) |
| --- | --- |
| CN(C)C(N)C(=O)NCN + O = CN(C)C(N)C(=O)O + NCN | 46.4 |
| CN(C)C(N)C(=O)NCS + ClCl = CN(C)C(N)C(=O)NC(S)Cl + Cl | -104.6 |
| CN(C)C(N)C(=O)NC[N+](=O)[O-] + C = CC(=O)NC[N+](=O)[O-] + CN(C)CN | 29.9 |
| CN(C)C(N)C(=O)NCc1ccccc1 + ClCl = CN(C)C(N)C(=O)NC(Cl)c1ccccc1 + Cl | -124.3 |
| CN(C)CNC(=O)C(N)C(=O)O + ClCl = CN(C)C(Cl)NC(=O)C(N)C(=O)O + Cl | -120.5 |
| CN(C)CNC(=O)C(N)C=O + ClCl = CN(C)C(Cl)NC(=O)C(N)C=O + Cl | -137.2 |
| CN(C)CNC(=O)C(N)CO + ClCl = CN(CCl)CNC(=O)C(N)CO + Cl | -129.1 |
| CN(C)CNC(=O)C(N)F + ClCl = CN(CCl)CNC(=O)C(N)F + Cl | -137.7 |
| CN(C)CNC(=O)C(N)N(C)C + C = CC(=O)NCN(C)C + CN(C)CN | 33.7 |
| CN(C)CNC(=O)C(N)O + ClCl = CN(C)C(Cl)NC(=O)C(N)O + Cl | -136.7 |
| CN(C)CNC(=O)C(N)S + ClCl = CN(CCl)CNC(=O)C(N)S + Cl | -140.3 |
| CN(C)CNC(=O)C(N)c1cccs1 + O[N+](=O)[O-] = CN(C)CNC(=O)C(N)c1ccc([N+](=O)[O-])s1 + O | -105.8 |